Calculated conformers of C1CC[C@@H]2CCC[C@H]3CCCS[C@@H]3[C@H]2SC1 (isolated molecules, atoms numbered as in the SMILES, hydrogens last, machine-learned potential, ±0.1 kcal/mol)

conformer,shape,relative energy (kcal/mol)
1,C7 on C8 equatorial; C14 on C13 equatorial,0.00
2,C7 on C8 equatorial; C14 on C13 equatorial,2.42
3,differs in other angles,2.95
4,C7 on C8 equatorial; C14 on C13 equatorial,3.23
5,C7 on C8 equatorial; C14 on C13 equatorial,5.10